Geometry and vibrations of C=CC[C@@H]1C=CCC[C@@H]1Oc1ccccc1, C15H18O (calculated, gas phase, Å, at the energy minimum)

Vibrational wavenumbers, cm⁻¹: 21, 51, 66, 76, 91, 140, 172, 188, 230, 257, 298, 352, 393, 418, 428, 430, 477, 514, 549, 600, 623, 638, 644, 703, 704, 763, 770, 809, 834, 842, 888, 900, 935, 936, 942, 971, 978, 984, 991, 996, 1000, 1015, 1034, 1045, 1066, 1069, 1099, 1105, 1125, 1150, 1170, 1192, 1197, 1227, 1248, 1268, 1277, 1284, 1320, 1327, 1340, 1357, 1358, 1372, 1389, 1394, 1401, 1438, 1458, 1479, 1489, 1490, 1492, 1532, 1635, 1651, 1691, 1704, 3003, 3031, 3039, 3040, 3050, 3074, 3091, 3098, 3138, 3146, 3148, 3171, 3182, 3189, 3203, 3211, 3219, 3232
Zero-point energy: 770 kJ/mol
Entropy at 298.15 K (vibrations below 60 cm^-1 counted as 60): 503.1 J/(mol K)
Rotational constants (GHz): 0.736, 0.386, 0.298

34
C=CC[C@@H]1C=CCC[C@@H]1Oc1ccccc1 C15H18O
H 0.003 3.637 -3.282
C -0.221 2.065 -1.855
H -1.224 1.800 -2.156
H 0.242 -0.202 2.942
H 1.151 -0.637 0.664
C -0.789 -2.395 -0.462
O -0.388 0.343 -0.299
C 0.373 1.344 -0.816
H -3.479 -0.233 2.416
C 1.153 -3.781 -1.216
C -1.533 0.831 2.285
H -1.681 1.242 3.285
H 3.355 2.935 -0.717
H 2.145 1.128 0.400
C -0.075 0.424 2.104
C -2.457 -0.329 2.068
H 2.309 4.210 -2.562
C -0.701 -1.683 0.897
C 1.665 1.663 -0.404
C 1.768 3.411 -2.076
C 2.352 2.695 -1.043
H 1.035 -1.716 -1.505
C 0.473 3.088 -2.478
C 0.545 -2.599 -1.109
H -2.789 -2.263 1.340
H 0.566 1.304 2.091
H -1.783 1.632 1.583
H 2.121 -3.877 -1.687
H -1.429 -1.803 -1.118
C -2.077 -1.454 1.461
H -1.273 -3.362 -0.310
H 0.690 -4.685 -0.840
H -0.148 -2.347 1.572
C 0.101 -0.387 0.828